# Electron affinities of radicals (computed, gas phase, 298.15 K, ±0.5 kcal/mol)

{"radical": "C=Cc1cnc([O])nc1", "anion": "C=Cc1cnc([O-])nc1", "electron_affinity_kcal_per_mol": 73.5}